**Computed geometry (gas phase, Å, at the energy minimum)**

22
C8H12F2
H 0.71 -1.39 2.08
H -2.32 -1.54 -0.08
H -1.13 0.53 0.54
C -1.34 -1.64 0.35
C -0.60 -0.39 0.73
C 1.39 0.64 1.90
H 0.74 -1.75 -0.37
H -0.58 0.73 -3.39
H 1.98 0.64 2.81
F 1.04 2.40 -2.37
H -1.19 -2.52 0.96
H 0.70 1.43 -0.67
C 0.19 1.69 -1.59
F -0.84 2.54 -1.27
H -0.35 -0.22 2.84
C 0.27 -0.39 1.96
H 2.06 0.45 1.06
C -0.44 -0.72 -1.87
C -0.17 -1.17 -0.48
H 0.98 1.65 1.78
C -0.32 0.52 -2.36
H -0.78 -1.49 -2.55
SMILES: CC[C@@H]1C[C@H]1/C=C\C(F)F